Distorted molecules: computed positions (Å), displacements from the relaxed shape (Å), forces (eV/Å, ±0.009) and work on the way back, half of force times distance (eV); atoms in the order of the SMILES, hydrogens last

# C=C/C=C(/OC)C(=O)C(C)C

atom x y z dx dy dz Fx Fy Fz work
C1 -3.003 0.786 2.521 -0.022 -0.011 -0.011 0.807 -0.200 0.474 0.010
C2 -1.858 0.384 1.969 -0.015 0.007 0.008 0.209 -0.181 -0.991 0.006
C3 -1.753 0.127 0.510 0.010 0.012 -0.026 -3.522 1.353 2.531 0.042
C4 -0.725 -0.302 -0.124 -0.046 0.009 0.022 4.102 -1.519 -3.137 0.136
O5 -0.630 -0.531 -1.511 0.019 -0.020 -0.017 -1.228 0.448 0.733 0.022
C6 -1.836 -0.247 -2.249 0.000 0.000 -0.034 -0.328 -1.372 1.957 0.033
C7 0.651 -0.578 0.466 -0.016 0.007 0.007 -0.406 0.475 -0.913 -0.002
O8 0.785 -0.824 1.626 0.005 0.036 -0.010 -0.096 -0.453 1.732 0.017
C9 1.858 -0.446 -0.413 -0.013 0.010 0.042 0.238 -0.418 -2.170 0.049
C10 2.039 1.047 -0.814 0.006 0.031 0.034 1.072 -2.402 -3.324 0.091
C11 3.106 -1.031 0.219 -0.015 -0.036 0.000 0.365 2.134 1.146 0.041
H12 -3.060 0.950 3.574 -0.025 -0.043 -0.017 -0.011 0.107 0.465 0.006
H13 -3.889 0.932 1.974 -0.007 -0.012 0.025 -0.916 0.147 -0.750 0.007
H14 -0.980 0.221 2.570 -0.020 0.004 0.011 0.052 -0.002 0.060 0.000
H15 -2.687 0.321 -0.020 -0.014 0.013 -0.001 0.277 -0.058 0.015 0.002
H16 -1.641 -0.492 -3.251 -0.033 -0.033 0.003 0.360 -0.104 -1.241 0.006
H17 -2.133 0.767 -2.109 -0.001 -0.031 0.000 -0.089 0.880 -0.104 0.014
H18 -2.682 -0.892 -1.890 -0.031 -0.002 -0.011 0.731 0.426 -0.231 0.010
H19 1.679 -1.035 -1.358 0.024 -0.010 0.002 -0.097 0.706 0.829 0.004
H20 2.914 1.126 -1.567 0.037 0.000 -0.040 -1.302 -0.111 1.249 0.049
H21 2.255 1.604 0.004 0.024 -0.020 -0.033 0.701 1.778 2.509 0.051
H22 1.173 1.435 -1.314 0.030 0.034 0.027 -0.484 0.136 -0.172 0.007
H23 2.986 -2.037 0.524 -0.013 0.001 0.020 -0.121 -0.993 0.174 -0.002
H24 3.353 -0.431 1.131 0.008 0.000 0.009 -0.212 -0.589 -0.505 0.003
H25 3.978 -0.911 -0.418 0.008 0.005 0.041 -0.103 -0.191 -0.337 0.008

Sum of the work: 0.612 eV. Energy above the relaxed shape: 0.599 eV

# CN(C)C/N=C\CCO

atom x y z dx dy dz Fx Fy Fz work
C1 -0.305 0.244 2.268 -0.019 0.027 0.061 1.505 0.939 -4.753 0.147
N2 0.211 -0.540 1.034 0.052 -0.045 0.022 -3.546 4.662 -0.303 0.200
C3 1.147 -1.458 1.353 0.067 0.105 -0.021 -5.518 -8.145 -2.165 0.590
C4 -0.950 -1.050 0.272 0.029 -0.007 -0.011 -0.663 1.186 2.288 0.026
N5 -1.771 0.045 -0.214 0.053 0.013 0.004 -0.756 0.682 -0.382 0.016
C6 -1.451 0.668 -1.299 -0.016 0.013 -0.040 0.661 -1.295 2.151 0.057
C7 -0.187 0.456 -2.051 0.016 -0.010 0.047 -1.075 2.056 -3.238 0.095
C8 0.832 1.643 -1.781 0.008 0.074 0.055 0.850 -2.405 -3.355 0.178
O9 1.502 1.461 -0.588 0.037 0.016 0.001 -0.613 -0.301 0.945 0.013
H10 0.531 0.691 2.673 -0.045 0.028 -0.025 1.834 0.991 0.993 0.040
H11 -0.693 -0.392 2.913 0.094 0.066 0.000 -1.962 -3.122 3.032 0.195
H12 -1.008 1.024 2.024 -0.028 0.020 0.100 -0.202 -0.057 -0.537 0.025
H13 1.869 -1.221 1.927 -0.063 -0.083 0.027 5.280 2.316 3.469 0.216
H14 0.549 -2.328 2.052 -0.059 -0.016 0.030 1.478 1.420 -1.225 0.073
H15 1.407 -2.096 0.452 -0.033 -0.039 -0.021 0.263 1.042 0.997 0.035
H16 -0.594 -1.590 -0.517 -0.003 0.085 0.001 1.124 -1.768 -2.038 0.078
H17 -1.607 -1.724 0.896 -0.012 -0.054 -0.043 0.657 0.613 -0.324 0.014
H18 -2.100 1.485 -1.580 -0.021 0.011 0.001 -0.078 0.100 -0.222 -0.001
H19 -0.567 0.599 -3.204 -0.065 0.074 -0.057 1.313 -0.608 2.431 0.134
H20 0.274 -0.521 -1.906 0.006 -0.018 0.030 0.012 0.239 -0.112 0.004
H21 1.563 1.545 -2.694 -0.022 0.013 -0.077 -0.763 0.096 1.704 0.057
H22 0.366 2.591 -2.029 0.037 0.047 -0.121 -0.333 0.410 0.993 0.057
H23 1.026 0.739 -0.067 0.033 -0.051 -0.029 0.532 0.947 -0.350 0.010

Sum of the work: 2.258 eV. Energy above the relaxed shape: 2.311 eV